Conformers (computed, gas phase, atoms numbered as in the SMILES, hydrogens last, from a machine-learned potential, ±0.1 kcal/mol):

C=C[C@@H](C)C[C@@H](C=C)C(=O)OC:

| conformer | shape | energy above the lowest (kcal/mol) |
| --- | --- | --- |
| 1 | C1-C2-C3-C4 119°; C2-C3-C5-C6 64°; C3-C5-C6-C7 66°; C5-C6-C7-C8 -117°; C5-C6-C9-O10 -67° | 0.00 |
| 2 | C1-C2-C3-C4 119°; C2-C3-C5-C6 64°; C3-C5-C6-C7 168°; C5-C6-C7-C8 -121°; C5-C6-C9-O10 -46° | 0.00 |
| 3 | C1-C2-C3-C4 119°; C2-C3-C5-C6 63°; C3-C5-C6-C7 65°; C5-C6-C7-C8 -122°; C5-C6-C9-O10 105° | 0.36 |
| 4 | C1-C2-C3-C4 -4°; C2-C3-C5-C6 174°; C3-C5-C6-C7 -174°; C5-C6-C7-C8 -120°; C5-C6-C9-O10 117° | 0.94 |
| 5 | C1-C2-C3-C4 118°; C2-C3-C5-C6 75°; C3-C5-C6-C7 176°; C5-C6-C7-C8 -123°; C5-C6-C9-O10 128° | 0.95 |

C=C[C@@H](C)C[C@H](C=C)C(=O)OC:

| conformer | shape | energy above the lowest (kcal/mol) |
| --- | --- | --- |
| 1 | C1-C2-C3-C4 124°; C2-C3-C5-C6 65°; C3-C5-C6-C7 -177°; C5-C6-C7-C8 120°; C5-C6-C9-O10 51° | 0.00 |
| 2 | C1-C2-C3-C4 -8°; C2-C3-C5-C6 58°; C3-C5-C6-C7 177°; C5-C6-C7-C8 114°; C5-C6-C9-O10 65° | 1.01 |
| 3 | C1-C2-C3-C4 120°; C2-C3-C5-C6 178°; C3-C5-C6-C7 -61°; C5-C6-C7-C8 116°; C5-C6-C9-O10 88° | 1.24 |
| 4 | C1-C2-C3-C4 120°; C2-C3-C5-C6 177°; C3-C5-C6-C7 -59°; C5-C6-C7-C8 121°; C5-C6-C9-O10 61° | 1.26 |
| 5 | C1-C2-C3-C4 124°; C2-C3-C5-C6 64°; C3-C5-C6-C7 -177°; C5-C6-C7-C8 -4°; C5-C6-C9-O10 -141° | 1.39 |

C=C[C@@H](C)C[C@@H](C=C)C1CC1:

| conformer | shape | energy above the lowest (kcal/mol) |
| --- | --- | --- |
| 1 | C1-C2-C3-C4 118°; C2-C3-C5-C6 59°; C3-C5-C6-C7 61°; C5-C6-C7-C8 121°; C5-C6-C9-C10 84° | 0.00 |
| 2 | C1-C2-C3-C4 120°; C2-C3-C5-C6 63°; C3-C5-C6-C7 63°; C5-C6-C7-C8 -127°; C5-C6-C9-C10 -161° | 0.02 |
| 3 | C1-C2-C3-C4 119°; C2-C3-C5-C6 172°; C3-C5-C6-C7 173°; C5-C6-C7-C8 122°; C5-C6-C9-C10 91° | 0.67 |
| 4 | C1-C2-C3-C4 -4°; C2-C3-C5-C6 169°; C3-C5-C6-C7 177°; C5-C6-C7-C8 -117°; C5-C6-C9-C10 94° | 0.69 |
| 5 | C1-C2-C3-C4 119°; C2-C3-C5-C6 63°; C3-C5-C6-C7 67°; C5-C6-C7-C8 22°; C5-C6-C9-C10 -150° | 1.17 |

C=C[C@@H](C)C[C@H](C=C)C1CC1:

| conformer | shape | energy above the lowest (kcal/mol) |
| --- | --- | --- |
| 1 | C1-C2-C3-C4 119°; C2-C3-C5-C6 177°; C3-C5-C6-C7 -60°; C5-C6-C7-C8 122°; C5-C6-C9-C10 -155° | 0.00 |
| 2 | C1-C2-C3-C4 -121°; C2-C3-C5-C6 175°; C3-C5-C6-C7 -58°; C5-C6-C7-C8 122°; C5-C6-C9-C10 -155° | 0.38 |
| 3 | C1-C2-C3-C4 117°; C2-C3-C5-C6 58°; C3-C5-C6-C7 -177°; C5-C6-C7-C8 119°; C5-C6-C9-C10 151° | 0.85 |
| 4 | C1-C2-C3-C4 120°; C2-C3-C5-C6 177°; C3-C5-C6-C7 -57°; C5-C6-C7-C8 129°; C5-C6-C9-C10 88° | 0.93 |
| 5 | C1-C2-C3-C4 -5°; C2-C3-C5-C6 173°; C3-C5-C6-C7 -57°; C5-C6-C7-C8 129°; C5-C6-C9-C10 161° | 1.03 |